Computed geometry and vibrations of O=S(=O)(N[C@H]1CCO[C@@H]2CCCC[C@@H]21)c1ncno1, C11H17N3O4S (isolated molecules, Å, at the energy minimum)

36
C11H17N3O4S
H -0.9594 -0.9421 1.6190
H -1.5139 1.4735 -1.6725
H -0.0732 1.0939 1.9740
H 1.6664 2.8357 2.0735
C -1.3233 -3.3617 -0.0667
C 1.7801 1.9961 1.3879
H 3.5498 2.7529 0.4220
H 1.3146 -4.8084 -0.8145
C 0.4008 1.4603 1.0504
C -1.7283 2.1466 0.3502
H 0.9795 -0.5276 0.4732
O -1.8157 -4.4982 -0.5451
H 3.1891 1.5486 -1.7376
H -0.8909 -0.8089 -1.2015
O -3.3540 -1.8648 -0.5133
C 2.5541 2.4083 0.1416
H -2.2659 3.0435 0.0525
C 2.6470 1.2469 -0.8409
O -0.3786 2.5379 0.5545
C 0.4646 0.3265 0.0195
S -2.4610 -2.1322 0.5569
H -2.1516 1.7887 1.2961
H -2.8658 0.7333 -0.8181
C 0.3018 -4.4941 -0.6334
H 2.0433 3.2468 -0.3355
N -1.5352 -0.8511 0.7940
C -1.8343 1.0685 -0.7124
H 3.2130 0.4278 -0.3860
N -0.7044 -5.2637 -0.9265
C -0.9498 -0.1222 -0.3545
C 1.2547 0.7531 -1.2171
H 0.7243 1.5570 -1.7306
H 1.3167 -0.0900 -1.9085
H 2.3281 1.2109 1.9165
N -0.0318 -3.2751 -0.0868
O -2.8911 -2.6167 1.8197

Frequencies (harmonic, cm-1): 22, 26, 43, 80, 106, 135, 149, 153, 182, 214, 255, 289, 302, 334, 350, 361, 370, 380, 435, 458, 473, 489, 527, 561, 604, 645, 648, 657, 704, 740, 786, 820, 863, 881, 886, 895, 906, 918, 937, 953, 966, 969, 1003, 1006, 1031, 1048, 1058, 1082, 1103, 1105, 1121, 1140, 1159, 1167, 1189, 1214, 1226, 1232, 1239, 1268, 1288, 1298, 1302, 1316, 1326, 1353, 1368, 1374, 1379, 1386, 1390, 1396, 1405, 1412, 1423, 1425, 1464, 1479, 1484, 1486, 1489, 1496, 1506, 1511, 1585, 2946, 3002, 3017, 3019, 3032, 3036, 3044, 3051, 3064, 3078, 3087, 3090, 3096, 3113, 3118, 3277, 3579
Zero-point energy: 777 kJ/mol
Entropy at 298.15 K (vibrations below 60 cm^-1 counted as 60): 541.6 J/(mol K)
Rotational constants (GHz): 0.629, 0.228, 0.189